Calculated positions (Å) and forces (eV/Å, ±0.009), a distorted molecule. Atoms in the order of the SMILES, hydrogens last

CC(=O)OOCCCO

Energy above the relaxed shape: 2.729 eV

C1: at (-2.691, -1.909, 0.511); force (-3.381, -3.792, -6.011)
C2: at (-1.407, -1.286, 0.243); force (-7.886, 2.888, -5.764)
O3: at (-0.454, -1.673, 0.625); force (10.779, -3.353, 4.517)
O4: at (-1.536, -0.304, -0.742); force (-4.607, -1.167, 1.292)
O5: at (-0.471, 0.358, -1.160); force (3.926, 1.064, -0.498)
C6: at (-0.007, 1.272, -0.147); force (-0.986, -0.611, 0.020)
C7: at (1.396, 1.601, -0.327); force (2.897, 5.751, -0.582)
C8: at (2.406, 0.547, -0.359); force (-1.377, -1.949, 0.324)
O9: at (2.204, -0.165, 0.837); force (0.017, -1.859, 1.042)
H10: at (-3.130, -1.495, 1.284); force (-2.064, 1.731, 4.209)
H11: at (-3.580, -1.803, -0.361); force (2.691, 0.382, 1.907)
H12: at (-2.728, -3.067, 0.550); force (0.957, 2.076, 0.480)
H13: at (-0.624, 2.116, -0.140); force (-0.859, 1.703, -0.688)
H14: at (-0.219, 0.916, 0.834); force (0.325, -1.171, 0.732)
H15: at (1.739, 2.373, 0.552); force (-1.147, -1.863, -1.741)
H16: at (1.655, 2.273, -1.253); force (-1.142, -1.039, 1.229)
H17: at (3.405, 0.944, -0.318); force (0.307, -0.011, -0.442)
H18: at (2.171, -0.116, -1.214); force (0.801, 0.313, 0.116)
H19: at (1.514, -0.861, 0.740); force (0.754, 0.909, -0.142)